Calculated geometry (gas phase, Å, at the energy minimum)

28
C7H19NSi
Si -1.1399 0.3810 0.8820
H -3.0358 0.8096 2.4260
C 1.5547 0.4863 -0.1004
H -1.0944 1.4833 -1.3301
H 1.2240 -2.4647 -1.6364
N 1.1675 -0.4352 -1.1626
H 1.5166 -0.7420 -3.1982
H -1.4214 -1.4999 -0.6987
C -1.5322 1.7212 -0.3601
H 2.6313 0.3833 0.1216
H 0.9769 -2.1191 0.0723
C 0.7221 0.3170 1.1665
C -1.8184 -1.2552 0.2859
H 2.9194 -0.0970 -2.3233
H 1.5302 0.9490 -2.6828
H 0.9844 -0.6082 1.6868
H 0.9843 1.1239 1.8577
H 2.5922 -1.9241 -0.6408
H -2.9071 -1.2150 0.2182
C 1.5118 -1.8035 -0.8203
H 1.4078 1.4973 -0.4859
H -1.6327 1.7742 2.8832
H -2.6108 1.8219 -0.4923
H -1.1472 2.6908 -0.0389
C -1.9487 0.7951 2.5197
H -1.6935 0.0585 3.2837
C 1.8213 -0.0626 -2.4036
H -1.5624 -2.0659 0.9707

Structure: CN(C)CC[Si](C)(C)C

34
C16H17N
C -1.5207 -0.8408 1.7676
H 2.6694 -0.0588 -0.5518
C -4.2147 -4.0521 0.6954
C -3.2804 -2.9382 1.0764
H 4.4168 3.5526 -4.1031
H -5.2172 -3.6723 0.5001
H -4.2822 -4.7944 1.4880
C 3.6253 1.2339 -1.9438
C -1.6575 -1.9570 2.5845
C -2.5255 -2.9927 2.2428
C -3.1403 -1.8156 0.2555
C 2.6704 0.9303 -0.9888
H -2.1704 0.0682 -0.0645
H -2.6148 -3.8518 2.8953
H -1.0832 -2.0205 3.5003
C -0.5821 0.2873 2.1260
C 1.7162 1.8731 -0.5886
H -1.1425 1.2201 2.2215
H -0.1429 0.0764 3.1040
C 0.5031 0.4721 1.1084
N 4.6657 2.8206 -3.4590
H 5.0552 2.0279 -3.9410
C 3.6624 2.4974 -2.5425
H 1.0379 3.8803 -0.9074
H 4.3550 0.4877 -2.2320
C 2.7161 3.4443 -2.1546
C 0.6895 1.6057 0.4224
H 2.7304 4.4303 -2.6008
C 1.7637 3.1302 -1.1950
H 1.1424 -0.3869 0.9343
H -3.7179 -1.7507 -0.6583
C -2.2730 -0.7871 0.5917
H 0.0194 2.4366 0.6264
H -3.8737 -4.5559 -0.2094

Structure: Cc1ccc(C/C=C/c2ccc(N)cc2)cc1

21
C7H11NO2
O 1.1462 1.5809 -1.2053
H -0.5410 -0.1875 -2.0811
H -0.8251 2.6911 -0.0077
H 0.3624 2.3195 1.0464
C 1.4233 -1.7514 1.7607
C -0.9960 0.4845 -1.3512
C 0.1158 0.9680 -0.4171
N -0.4017 1.9307 0.5085
H 2.5131 -2.7684 0.0976
C -2.1523 -0.2077 -0.6472
H 1.6258 0.8850 -1.6646
C 1.8916 -1.9992 0.5159
C 0.7055 -0.1648 0.3666
H -1.3434 1.3607 -1.9031
O 1.4620 -1.0420 -0.3542
H -1.8138 -1.1037 -0.1283
H -2.9139 -0.5022 -1.3675
H 0.0985 -0.0486 2.4413
H -2.6083 0.4512 0.0888
H 1.6077 -2.3448 2.6383
C 0.6435 -0.5512 1.6633

Structure: CC[C@](N)(O)c1ccco1